Conformers (computed, gas phase, atoms numbered as in the SMILES, hydrogens last, from a machine-learned potential, ±0.1 kcal/mol)

**C1NC[C@@H]2OCS[C@@H]2O1**

{"conformer": "1", "shape": "O5 on C4 axial; S7 on C8 equatorial", "delta_e_kcal_per_mol": 0.00}
{"conformer": "2", "shape": "O5 on C4 equatorial; S7 on C8 axial", "delta_e_kcal_per_mol": 2.07}
{"conformer": "3", "shape": "differs in other angles", "delta_e_kcal_per_mol": 5.25}
{"conformer": "4", "shape": "O5 on C4 axial; S7 on C8 equatorial", "delta_e_kcal_per_mol": 5.62}

**CC(C)(C)c1cc(C(F)(F)F)ccn1**

{"conformer": "1", "shape": "C1-C2-C5-C6 0°; C6-C7-C8-F9 -35°", "delta_e_kcal_per_mol": 0.00}
{"conformer": "2", "shape": "C1-C2-C5-C6 179°; C6-C7-C8-F9 85°", "delta_e_kcal_per_mol": 0.88}

**COC(=O)C(=O)CC=O**

{"conformer": "1", "shape": "C1-O2-C3-O4 -1°; O2-C3-C5-O6 24°; C3-C5-C7-C8 65°; C5-C7-C8-O9 3°", "delta_e_kcal_per_mol": 0.00}
{"conformer": "2", "shape": "C1-O2-C3-O4 0°; O2-C3-C5-O6 -5°; C3-C5-C7-C8 176°; C5-C7-C8-O9 128°", "delta_e_kcal_per_mol": 1.04}
{"conformer": "3", "shape": "C1-O2-C3-O4 3°; O2-C3-C5-O6 -159°; C3-C5-C7-C8 61°; C5-C7-C8-O9 1°", "delta_e_kcal_per_mol": 1.66}

**COC[C@@H]1C[N@@]1S**

{"conformer": "1", "shape": "C1-O2-C3-C4 -67°; O2-C3-C4-C5 162°; C5-N6-S7-H16 37°", "delta_e_kcal_per_mol": 0.00}
{"conformer": "2", "shape": "C1-O2-C3-C4 -179°; O2-C3-C4-C5 -87°; C5-N6-S7-H16 35°", "delta_e_kcal_per_mol": 0.58}
{"conformer": "3", "shape": "C1-O2-C3-C4 -66°; O2-C3-C4-C5 161°; C5-N6-S7-H16 -179°", "delta_e_kcal_per_mol": 0.68}
{"conformer": "4", "shape": "C1-O2-C3-C4 -178°; O2-C3-C4-C5 156°; C5-N6-S7-H16 171°", "delta_e_kcal_per_mol": 0.96}
{"conformer": "5", "shape": "C1-O2-C3-C4 -177°; O2-C3-C4-C5 -90°; C5-N6-S7-H16 -114°", "delta_e_kcal_per_mol": 1.02}

**COC[C@@H]1C[N@]1S**

{"conformer": "1", "shape": "C1-O2-C3-C4 177°; O2-C3-C4-C5 3°; C5-N6-S7-H16 -32°", "delta_e_kcal_per_mol": 0.00}
{"conformer": "2", "shape": "C1-O2-C3-C4 -84°; O2-C3-C4-C5 0°; C5-N6-S7-H16 -34°", "delta_e_kcal_per_mol": 0.68}
{"conformer": "3", "shape": "C1-O2-C3-C4 -177°; O2-C3-C4-C5 154°; C5-N6-S7-H16 -174°", "delta_e_kcal_per_mol": 1.02}
{"conformer": "4", "shape": "C1-O2-C3-C4 -178°; O2-C3-C4-C5 -92°; C5-N6-S7-H16 145°", "delta_e_kcal_per_mol": 1.54}

**C[C@@]1(F)[C@@H](O)CC[C@@H](C(=O)O)[C@@H](NN)N1C#N**

{"conformer": "1", "shape": "C2-C4-O5-H22 67°; C7-C8-C9-O10 1°; C8-C9-O11-H28 179°; C8-C12-N13-N14 87°; C12-N13-N14-H31 99°", "delta_e_kcal_per_mol": 0.00}
{"conformer": "2", "shape": "C2-C4-O5-H22 68°; C7-C8-C9-O10 87°; C8-C9-O11-H28 177°; C8-C12-N13-N14 -165°; C12-N13-N14-H31 178°; hydrogen bond N13-H···O10 2.18 Å", "delta_e_kcal_per_mol": 1.09}
{"conformer": "3", "shape": "C2-C4-O5-H22 68°; C7-C8-C9-O10 -92°; C8-C9-O11-H28 8°; C8-C12-N13-N14 88°; C12-N13-N14-H31 96°", "delta_e_kcal_per_mol": 1.96}
{"conformer": "4", "shape": "C2-C4-O5-H22 66°; C7-C8-C9-O10 7°; C8-C9-O11-H28 -179°; C8-C12-N13-N14 -153°; C12-N13-N14-H31 -96°", "delta_e_kcal_per_mol": 5.39}
{"conformer": "5", "shape": "C2-C4-O5-H22 180°; C7-C8-C9-O10 11°; C8-C9-O11-H28 -178°; C8-C12-N13-N14 -162°; C12-N13-N14-H31 -96°", "delta_e_kcal_per_mol": 6.20}